Conformers (calculated, gas phase, atoms numbered as in the SMILES, hydrogens last, ±0.1 kcal/mol)

**CSC/C(O)=C\NC(C)=O**

| conformer | shape | relative energy (kcal/mol) |
| --- | --- | --- |
| 1 | C1-S2-C3-C4 -65°; S2-C3-C4-O5 -41°; C3-C4-O5-H16 19°; C4-C6-N7-C8 -66°; C6-N7-C8-C9 -171° | 0.00 |
| 2 | C1-S2-C3-C4 -54°; S2-C3-C4-O5 114°; C3-C4-O5-H16 179°; C4-C6-N7-C8 -165°; C6-N7-C8-C9 -175° | 0.60 |
| 3 | C1-S2-C3-C4 -61°; S2-C3-C4-O5 -49°; C3-C4-O5-H16 27°; C4-C6-N7-C8 -166°; C6-N7-C8-C9 -174° | 0.83 |
| 4 | C1-S2-C3-C4 63°; S2-C3-C4-O5 45°; C3-C4-O5-H16 -21°; C4-C6-N7-C8 137°; C6-N7-C8-C9 -6° | 1.62 |
| 5 | C1-S2-C3-C4 177°; S2-C3-C4-O5 108°; C3-C4-O5-H16 -177°; C4-C6-N7-C8 -166°; C6-N7-C8-C9 -173° | 1.83 |

**CCCS[C@@]1(N)OC[C@@H](N(C)C)O1**

| conformer | shape | relative energy (kcal/mol) |
| --- | --- | --- |
| 1 | C1-C2-C3-S4 -178°; C2-C3-S4-C5 -94°; C3-S4-C5-N6 178°; S4-C5-N6-H21 -62°; C8-C9-N10-C11 60° | 0.00 |
| 2 | C1-C2-C3-S4 -180°; C2-C3-S4-C5 177°; C3-S4-C5-N6 -180°; S4-C5-N6-H21 57°; C8-C9-N10-C11 61° | 0.65 |
| 3 | C1-C2-C3-S4 -64°; C2-C3-S4-C5 -91°; C3-S4-C5-N6 -63°; S4-C5-N6-H21 -54°; C8-C9-N10-C11 173° | 1.97 |
| 4 | C1-C2-C3-S4 63°; C2-C3-S4-C5 169°; C3-S4-C5-N6 59°; S4-C5-N6-H21 42°; C8-C9-N10-C11 57° | 2.22 |
| 5 | C1-C2-C3-S4 172°; C2-C3-S4-C5 64°; C3-S4-C5-N6 -88°; S4-C5-N6-H21 48°; C8-C9-N10-C11 56° | 3.26 |

**C=CCCC(NC(C)=O)(OC)OC**

| conformer | shape | relative energy (kcal/mol) |
| --- | --- | --- |
| 1 | C1-C2-C3-C4 2°; C2-C3-C4-C5 177°; C3-C4-C5-N6 60°; C4-C5-N6-C7 58°; C5-N6-C7-C8 -180° | 0.00 |
| 2 | C1-C2-C3-C4 118°; C2-C3-C4-C5 178°; C3-C4-C5-N6 57°; C4-C5-N6-C7 63°; C5-N6-C7-C8 -1° | 1.03 |
| 3 | C1-C2-C3-C4 0°; C2-C3-C4-C5 179°; C3-C4-C5-N6 57°; C4-C5-N6-C7 63°; C5-N6-C7-C8 0° | 1.09 |
| 4 | C1-C2-C3-C4 112°; C2-C3-C4-C5 69°; C3-C4-C5-N6 49°; C4-C5-N6-C7 63°; C5-N6-C7-C8 -3° | 1.91 |
| 5 | C1-C2-C3-C4 -114°; C2-C3-C4-C5 -174°; C3-C4-C5-N6 -59°; C4-C5-N6-C7 -35°; C5-N6-C7-C8 -178° | 2.42 |

**CS[C@@H]1C[C@H](CN)CCC1=O**

| conformer | shape | relative energy (kcal/mol) |
| --- | --- | --- |
| 1 | C1-S2-C3-C4 -172°; C4-C5-C6-N7 174°; C5-C6-N7-H21 -72° | 0.00 |
| 2 | C1-S2-C3-C4 -172°; C4-C5-C6-N7 62°; C5-C6-N7-H21 -76° | 0.11 |
| 3 | C1-S2-C3-C4 64°; C4-C5-C6-N7 174°; C5-C6-N7-H21 171° | 0.50 |
| 4 | C1-S2-C3-C4 61°; C4-C5-C6-N7 63°; C5-C6-N7-H21 71° | 0.67 |
| 5 | C1-S2-C3-C4 -67°; C4-C5-C6-N7 175°; C5-C6-N7-H21 -57° | 1.25 |

**C[C@@H]1C[C@@H]1S(C)(=O)=O**

| conformer | shape | relative energy (kcal/mol) |
| --- | --- | --- |
| 1 | C3-C4-S5-C6 -143° | 0.00 |
| 2 | C3-C4-S5-C6 93° | 0.52 |
| 3 | C3-C4-S5-C6 7° | 4.19 |

18
C[C@@H]1C[C@@H]1S(C)(=O)=O conformer 1, 0.00 kcal/mol
C -1.7276 0.4269 -0.6930
C -1.0680 0.6569 0.6413
C -0.0485 1.7350 0.8243
C 0.3686 0.2913 0.9446
S 1.4907 -0.3256 -0.2528
C 0.9365 -1.9771 -0.5400
O 2.7802 -0.4013 0.3677
O 1.3266 0.4107 -1.4741
H -1.0353 0.5961 -1.5132
H -2.1160 -0.5893 -0.7671
H -2.5688 1.1095 -0.8060
H -1.7132 0.4860 1.4933
H 0.2826 2.2409 -0.0709
H -0.0445 2.3204 1.7299
H 0.6028 -0.0950 1.9261
H -0.0622 -1.9494 -0.9660
H 1.6423 -2.4127 -1.2433
H 0.9539 -2.5233 0.3991

18
C[C@@H]1C[C@@H]1S(C)(=O)=O conformer 2, 0.52 kcal/mol
C 1.0704 -1.8726 0.8872
C -0.3334 -1.4669 0.5209
C -0.7098 -1.1065 -0.8839
C -0.7285 -0.0482 0.1875
S 0.4601 1.2400 0.1576
C -0.3762 2.5104 -0.7415
O 1.5894 0.8260 -0.6270
O 0.6553 1.7066 1.4991
H 1.8053 -1.3761 0.2605
H 1.2839 -1.6211 1.9251
H 1.1797 -2.9496 0.7666
H -1.1053 -1.9741 1.0847
H 0.1041 -1.0348 -1.5915
H -1.6599 -1.4290 -1.2816
H -1.6757 0.3054 0.5710
H -1.2613 2.8166 -0.1914
H 0.3290 3.3353 -0.8125
H -0.6271 2.1387 -1.7309

18
C[C@@H]1C[C@@H]1S(C)(=O)=O conformer 3, 4.19 kcal/mol
C 0.7362 -0.6458 1.7616
C 1.4374 -0.2291 0.4969
C 1.1259 1.0909 -0.1395
C 0.7395 -0.1907 -0.8358
S -0.9296 -0.7080 -1.1013
C -1.9597 0.6360 -0.5925
O -1.0768 -0.8350 -2.5224
O -1.2284 -1.8232 -0.2513
H 1.2877 -0.2761 2.6251
H -0.2755 -0.2484 1.8120
H 0.6594 -1.7285 1.8271
H 2.4659 -0.5562 0.4240
H 0.3387 1.6715 0.3185
H 1.9130 1.6717 -0.5947
H 1.3082 -0.4645 -1.7129
H -1.8580 0.8103 0.4746
H -1.7138 1.5218 -1.1702
H -2.9702 0.3031 -0.8191

**C#Cc1ncccc1OC(C)=O**

| conformer | shape | relative energy (kcal/mol) |
| --- | --- | --- |
| 1 | C7-C8-O9-C10 105°; C8-O9-C10-C11 172° | 0.00 |
| 2 | C7-C8-O9-C10 107°; C8-O9-C10-C11 -7° | 3.90 |

19
C#Cc1ncccc1OC(C)=O conformer 1, 0.00 kcal/mol
C -2.8820 -0.4899 -0.7840
C -2.0210 -0.1760 -0.0001
C -0.9698 0.1892 0.9021
N -1.2536 0.2526 2.2091
C -0.2693 0.5905 3.0407
C 1.0266 0.8801 2.6284
C 1.3223 0.8165 1.2746
C 0.3070 0.4667 0.4069
O 0.5353 0.4570 -0.9561
C 0.6684 -0.7807 -1.5344
C 0.7253 -0.6445 -3.0219
O 0.7231 -1.7926 -0.9001
H -3.6557 -0.7730 -1.4533
H -0.5330 0.6317 4.0889
H 1.7824 1.1470 3.3517
H 2.3084 1.0297 0.8888
H 1.4831 0.0828 -3.3027
H 0.9394 -1.6103 -3.4643
H -0.2369 -0.2769 -3.3742

19
C#Cc1ncccc1OC(C)=O conformer 2, 3.90 kcal/mol
C -1.3699 2.8152 0.2553
C -1.1802 1.7070 -0.1805
C -0.9147 0.3771 -0.6402
N -1.1019 0.1081 -1.9398
C -0.8555 -1.1307 -2.3602
C -0.4194 -2.1566 -1.5274
C -0.2194 -1.8798 -0.1840
C -0.4602 -0.5915 0.2624
O -0.3379 -0.3054 1.6011
C 0.7345 0.4255 2.0679
C 1.8244 0.7375 1.0836
O 0.7392 0.7341 3.2198
H -1.5513 3.7928 0.6285
H -1.0200 -1.3123 -3.4136
H -0.2440 -3.1451 -1.9247
H 0.1105 -2.6325 0.5175
H 1.4615 1.4349 0.3308
H 2.6461 1.1864 1.6291
H 2.1582 -0.1647 0.5744